**Calculated tautomeric equilibria (gas phase, 298.15 K, from a machine-learned potential, ±2 kJ/mol)**

tautomer A	tautomer B	ΔH (A to B) (kJ/mol)	ΔG (A to B) (kJ/mol)
CC(O)=NCCCCCN(C)C	CC(=O)NCCCCCN(C)C	-55.7	-54.9
C=C(O)NCCCCCN(C)C	CC(=O)NCCCCCN(C)C	-109.0	-117.2